# Computed conformers of C[C@@H](c1cc(F)c(C(=O)O)cn1)c1nc(C#N)oc1C(N)(F)F (gas phase, atoms numbered as in the SMILES, hydrogens last, machine-learned potential, ±0.1 kcal/mol)

conformer  shape                                                                                                                                ΔE (kcal/mol)
1          C1-C2-C3-C4 14°; C5-C7-C8-O9 3°; C7-C8-O10-H29 -180°; C1-C2-C13-N14 -42°; O18-C19-C20-N21 -168°; hydrogen bond N21-H···N12 2.11 Å    0.00
2          C1-C2-C3-C4 -109°; C5-C7-C8-O9 177°; C7-C8-O10-H29 180°; C1-C2-C13-N14 133°; O18-C19-C20-N21 171°; hydrogen bond N21-H···N12 2.01 Å  2.29
3          C1-C2-C3-C4 -117°; C5-C7-C8-O9 -3°; C7-C8-O10-H29 179°; C1-C2-C13-N14 149°; O18-C19-C20-N21 111°; hydrogen bond N21-H···N12 2.05 Å   2.81
4          C1-C2-C3-C4 57°; C5-C7-C8-O9 177°; C7-C8-O10-H29 180°; C1-C2-C13-N14 -57°; O18-C19-C20-N21 40°                                       4.20
5          C1-C2-C3-C4 -63°; C5-C7-C8-O9 2°; C7-C8-O10-H29 -180°; C1-C2-C13-N14 112°; O18-C19-C20-N21 75°; hydrogen bond N21-H···N12 2.27 Å     4.24